Distorted molecules: calculated positions (Å), relaxed positions (Å), forces (eV/Å, ±0.009) and work on the way back, half of force times distance (eV); atoms in the order of the SMILES, hydrogens last

**CSC[C@H](Cl)OC(C)=O**

Positions:
C1 0.945 1.053 -2.143
S2 -0.511 0.000 -1.998
C3 0.212 -1.427 -1.170
C4 0.654 -1.123 0.245
Cl5 1.348 -2.592 0.980
O6 -0.452 -0.733 1.022
C7 -0.454 0.553 1.473
C8 -1.712 0.824 2.233
O9 0.439 1.331 1.275
H10 1.754 0.519 -2.636
H11 1.262 1.424 -1.171
H12 0.651 1.896 -2.763
H13 1.059 -1.806 -1.739
H14 -0.561 -2.194 -1.144
H15 1.423 -0.360 0.289
H16 -2.467 0.633 1.676
H17 -1.727 1.860 2.548
H18 -1.760 0.166 3.098

Relaxed positions:
C1 0.945 1.053 -2.143
S2 -0.511 0.000 -1.998
C3 0.212 -1.427 -1.170
C4 0.654 -1.123 0.245
Cl5 1.348 -2.592 0.980
O6 -0.452 -0.733 1.022
C7 -0.454 0.553 1.473
C8 -1.712 0.824 2.233
O9 0.439 1.331 1.275
H10 1.754 0.519 -2.636
H11 1.262 1.424 -1.171
H12 0.651 1.896 -2.763
H13 1.059 -1.806 -1.739
H14 -0.561 -2.194 -1.144
H15 1.423 -0.360 0.289
H16 -2.570 0.608 1.600
H17 -1.727 1.860 2.548
H18 -1.760 0.166 3.098

Forces:
C1 -0.013 -0.004 0.036
S2 0.004 -0.005 0.005
C3 -0.028 0.009 0.003
C4 0.015 0.003 -0.009
Cl5 0.006 -0.004 0.004
O6 -0.034 0.033 0.018
C7 0.154 0.053 0.055
C8 4.885 1.214 3.639
O9 -0.031 -0.042 -0.009
H10 0.016 -0.011 -0.005
H11 -0.004 -0.008 -0.020
H12 0.000 0.019 -0.008
H13 0.016 -0.002 -0.013
H14 0.001 -0.005 -0.002
H15 -0.004 0.002 0.004
H16 -5.145 -1.297 -3.778
H17 0.079 0.002 0.056
H18 0.084 0.043 0.027

Work:
C1 0.000
S2 0.000
C3 0.000
C4 0.000
Cl5 0.000
O6 0.000
C7 0.000
C8 0.000
O9 0.000
H10 0.000
H11 0.000
H12 0.000
H13 0.000
H14 0.000
H15 0.000
H16 0.425
H17 0.000
H18 0.000

Sum of the work: 0.425 eV. Energy above the relaxed shape: 0.375 eV

**COc1ccc([C@](O)(CO)OC)cc1**

Positions:
C1 -4.570 0.110 -0.615
O2 -3.495 0.260 -1.442
C3 -2.291 0.090 -0.810
C4 -1.169 0.251 -1.685
C5 0.122 0.345 -1.190
C6 0.366 0.272 0.089
C7 1.764 0.094 0.601
O8 1.930 -0.449 2.044
C9 2.294 1.631 0.812
O10 3.505 1.513 1.146
O11 2.766 -0.367 -0.153
C12 2.313 -1.809 -0.382
C13 -0.765 -0.004 1.026
C14 -1.952 0.027 0.457
H15 -5.413 -0.073 -1.139
H16 -4.563 -1.211 -0.051
H17 -4.515 0.661 0.035
H18 -1.326 0.365 -2.661
H19 0.915 0.527 -1.894
H20 2.693 0.109 2.277
H21 2.249 1.845 -0.181
H22 1.556 2.190 1.198
H23 4.247 0.959 0.826
H24 1.482 -2.161 -0.856
H25 3.316 -2.444 -0.964
H26 2.496 -2.267 0.707
H27 -0.569 -0.264 2.104
H28 -2.911 -0.211 1.254

Relaxed positions:
C1 -4.613 -0.025 -0.567
O2 -3.504 0.166 -1.424
C3 -2.273 0.142 -0.851
C4 -1.195 0.320 -1.722
C5 0.098 0.308 -1.234
C6 0.347 0.117 0.129
C7 1.768 0.154 0.634
O8 1.813 -0.385 1.924
C9 2.317 1.578 0.660
O10 3.606 1.583 1.249
O11 2.657 -0.528 -0.236
C12 2.421 -1.924 -0.335
C13 -0.729 -0.055 0.986
C14 -2.039 -0.046 0.507
H15 -5.492 0.019 -1.200
H16 -4.566 -0.998 -0.074
H17 -4.668 0.761 0.189
H18 -1.397 0.462 -2.774
H19 0.930 0.427 -1.916
H20 2.627 -0.046 2.317
H21 2.335 1.979 -0.355
H22 1.678 2.197 1.283
H23 4.159 1.030 0.687
H24 1.428 -2.126 -0.740
H25 3.174 -2.312 -1.014
H26 2.517 -2.405 0.637
H27 -0.545 -0.206 2.039
H28 -2.855 -0.187 1.199

Forces:
C1 0.995 -14.437 -8.381
O2 1.062 -0.658 -0.038
C3 2.327 1.771 -6.016
C4 -0.862 -0.264 3.697
C5 -1.029 0.574 -3.928
C6 -0.383 -3.478 6.689
C7 0.011 4.770 4.713
O8 -0.710 0.592 -2.371
C9 -3.057 -5.817 -5.077
O10 7.816 1.762 5.323
O11 -1.999 -4.383 -2.683
C12 8.930 -2.313 2.901
C13 5.461 0.494 -0.258
C14 -7.001 -1.801 6.514
H15 -2.692 0.551 -1.745
H16 0.241 3.564 -1.136
H17 0.037 10.285 12.345
H18 -0.738 0.378 -3.844
H19 0.283 -0.181 -0.172
H20 -0.291 -0.478 0.297
H21 -0.372 1.475 -3.354
H22 -1.552 2.237 3.143
H23 -2.161 0.395 -0.657
H24 -2.618 0.474 -1.249
H25 -2.900 2.278 1.328
H26 -1.183 0.864 -2.428
H27 -0.248 0.547 -1.463
H28 2.633 0.800 -2.152

Work:
C1 0.752
O2 0.026
C3 0.190
C4 -0.066
C5 0.088
C6 0.407
C7 0.221
O8 0.203
C9 0.505
O10 0.731
O11 0.573
C12 0.683
C13 0.091
C14 0.533
H15 0.185
H16 0.392
H17 1.462
H18 0.262
H19 0.013
H20 0.053
H21 0.375
H22 0.047
H23 0.155
H24 0.007
H25 0.323
H26 0.013
H27 0.060
H28 0.143

Sum of the work: 8.425 eV. Energy above the relaxed shape: 8.769 eV

**C#CC[C@H]1N[C@@H]1CC=C**

Positions:
C1 -3.291 -0.613 -1.944
C2 -2.017 -0.906 -1.904
C3 -0.712 -1.290 -1.922
C4 -0.157 -0.777 -0.629
N5 1.463 -0.576 -0.652
C6 0.504 0.609 -0.520
C7 0.567 1.480 0.756
C8 0.542 0.642 1.925
C9 1.548 0.436 2.736
H10 -4.309 -0.447 -2.028
H11 -0.134 -0.877 -2.688
H12 -0.550 -2.379 -1.961
H13 -0.399 -1.190 0.238
H14 1.832 -0.745 0.256
H15 0.443 1.208 -1.460
H16 -0.330 2.110 0.674
H17 1.410 2.029 0.662
H18 -0.503 0.244 2.252
H19 2.521 0.911 2.464
H20 1.501 -0.099 3.596

Relaxed positions:
C1 -3.258 -0.627 -1.981
C2 -2.091 -0.927 -1.942
C3 -0.671 -1.267 -1.863
C4 -0.037 -0.740 -0.601
N5 1.419 -0.543 -0.667
C6 0.525 0.620 -0.553
C7 0.528 1.463 0.706
C8 0.491 0.666 1.973
C9 1.561 0.438 2.736
H10 -4.286 -0.366 -2.029
H11 -0.139 -0.851 -2.719
H12 -0.552 -2.352 -1.911
H13 -0.438 -1.144 0.321
H14 1.814 -0.735 0.250
H15 0.475 1.200 -1.468
H16 -0.331 2.136 0.667
H17 1.427 2.086 0.698
H18 -0.462 0.241 2.263
H19 2.527 0.854 2.480
H20 1.497 -0.153 3.637

Forces:
C1 8.593 -1.962 0.303
C2 -11.825 2.321 -1.191
C3 3.130 -1.511 1.975
C4 5.247 3.309 -2.130
N5 -2.973 1.293 -1.538
C6 0.238 -1.596 -1.210
C7 -3.289 -1.935 -2.380
C8 -3.382 -0.797 2.006
C9 2.332 1.837 -2.022
H10 -1.153 0.316 0.020
H11 0.735 0.744 -1.399
H12 -0.310 0.232 -0.040
H13 -1.554 -1.820 3.442
H14 0.036 -0.356 1.109
H15 0.156 -0.531 0.814
H16 0.350 0.092 0.348
H17 2.674 1.919 -0.038
H18 1.890 0.509 -0.770
H19 -0.706 -0.514 0.413
H20 -0.190 -1.550 2.289

Work:
C1 0.150
C2 0.436
C3 0.105
C4 0.346
N5 0.098
C6 0.014
C7 0.140
C8 0.125
C9 0.017
H10 0.000
H11 0.030
H12 0.002
H13 0.131
H14 -0.005
H15 0.001
H16 0.000
H17 0.077
H18 0.034
H19 0.016
H20 0.089

Sum of the work: 1.805 eV. Energy above the relaxed shape: 1.871 eV

**CC(=O)CN(C=O)C[C@H]1CO1**

Positions:
C1 -2.106 0.430 -1.840
C2 -0.667 0.486 -1.421
O3 -0.014 1.503 -1.422
C4 -0.029 -0.848 -1.040
N5 1.050 -0.731 -0.091
C6 2.247 -0.207 -0.470
O7 3.171 0.017 0.284
C8 0.824 -1.068 1.298
C9 -0.004 -0.061 2.050
C10 -0.021 1.355 1.709
O11 -1.119 0.495 1.342
H12 -2.276 -0.402 -2.526
H13 -2.400 1.366 -2.304
H14 -2.709 0.254 -0.949
H15 -0.784 -1.518 -0.635
H16 0.331 -1.295 -1.972
H17 2.300 -0.023 -1.552
H18 0.331 -2.041 1.345
H19 1.801 -1.152 1.772
H20 -0.301 -0.431 3.378
H21 -0.262 2.077 2.477
H22 0.567 1.708 0.873

Relaxed positions:
C1 -2.106 0.430 -1.840
C2 -0.667 0.486 -1.421
O3 -0.014 1.503 -1.422
C4 -0.029 -0.848 -1.040
N5 1.050 -0.731 -0.091
C6 2.247 -0.207 -0.470
O7 3.171 0.017 0.284
C8 0.824 -1.068 1.298
C9 -0.004 -0.061 2.050
C10 -0.021 1.355 1.709
O11 -1.119 0.495 1.342
H12 -2.276 -0.402 -2.526
H13 -2.400 1.366 -2.304
H14 -2.709 0.254 -0.949
H15 -0.784 -1.518 -0.635
H16 0.331 -1.295 -1.972
H17 2.300 -0.023 -1.552
H18 0.331 -2.041 1.345
H19 1.801 -1.152 1.772
H20 -0.232 -0.345 3.072
H21 -0.262 2.077 2.477
H22 0.567 1.708 0.873

Forces:
C1 0.006 0.008 -0.015
C2 -0.035 -0.035 -0.001
O3 0.028 0.029 0.007
C4 0.000 -0.014 -0.027
N5 -0.080 0.044 0.039
C6 0.039 0.014 -0.023
O7 0.006 0.012 0.002
C8 -0.035 -0.261 0.235
C9 -1.193 -0.733 3.511
C10 0.030 0.031 0.240
O11 0.214 -0.282 0.201
H12 0.001 0.006 0.007
H13 0.003 -0.007 0.003
H14 -0.009 -0.004 0.007
H15 -0.004 0.000 0.007
H16 0.004 0.009 0.010
H17 0.002 -0.002 0.013
H18 0.012 0.034 0.003
H19 -0.024 0.012 0.013
H20 1.018 1.132 -4.229
H21 0.002 0.007 0.003
H22 0.014 0.002 -0.007

Work:
C1 0.000
C2 0.000
O3 0.000
C4 0.000
N5 0.000
C6 0.000
O7 0.000
C8 0.000
C9 0.000
C10 0.000
O11 0.000
H12 0.000
H13 0.000
H14 0.000
H15 0.000
H16 0.000
H17 0.000
H18 0.000
H19 0.000
H20 0.731
H21 0.000
H22 0.000

Sum of the work: 0.731 eV. Energy above the relaxed shape: 0.997 eV